**Computed torsional profiles (isolated molecules, the rest relaxed at each angle, atoms numbered as in the SMILES, hydrogens last, ±0.1 kcal/mol)**

C[Si](C)(C)CCCl:

C1-Si2-C5-C6 angle (degrees)  energy (kcal/mol)
-150                          0.7
-120                          1.7
-90                           0.7
-60                           0.0
-30                           0.7
0                             1.7
30                            0.7
60                            0.0
90                            0.7
120                           1.7
150                           0.7
180                           0.0

COC(=S)C[SiH3]:

C1-O2-C3-S4 angle (degrees)  energy (kcal/mol)
-150                         9.5
-120                         12.8
-90                          13.2
-60                          9.1
-30                          2.7
0                            0.0
30                           2.7
60                           9.1
90                           13.2
120                          12.8
150                          9.5
180                          8.3

C#CC[C@@H]1CS1:

C2-C3-C4-C5 angle (degrees)  energy (kcal/mol)
-150                         3.5
-120                         2.1
-90                          0.0
-60                          1.0
-30                          3.3
0                            2.3
30                           0.8
60                           2.6
90                           5.2
120                          3.2
150                          0.6
180                          1.5